Reaction thermochemistry, computed (isolated molecules, 298.15 K, machine-learned potential, ±0.6 kcal/mol):

reaction,type,ΔH (kcal/mol),Gibbs energy of reaction (kcal/mol)
O=[N+]([O-])c1ccccc1Br + 3 [H][H] → Nc1ccccc1Br + 2 O,reduction of the nitro group with hydrogen,-117.8,-114.4